Relaxed molecules, computed positions (Å). Atoms in the order of the SMILES, hydrogens last

## NCCC(=S)OCc1ccccc1

Positions:
N1 -3.636 0.505 2.110
C2 -3.075 -0.559 1.298
C3 -2.944 -0.269 -0.211
C4 -1.915 0.790 -0.456
S5 -2.241 2.383 -0.622
O6 -0.697 0.252 -0.448
C7 0.434 1.135 -0.571
C8 1.673 0.297 -0.538
C9 2.549 0.299 -1.618
C10 3.718 -0.456 -1.581
C11 4.011 -1.226 -0.463
C12 3.134 -1.237 0.620
C13 1.975 -0.475 0.584
H14 -3.109 1.360 1.985
H15 -4.579 0.713 1.807
H16 -3.702 -1.443 1.417
H17 -2.091 -0.815 1.692
H18 -3.901 0.062 -0.607
H19 -2.633 -1.181 -0.722
H20 0.396 1.848 0.252
H21 0.346 1.693 -1.503
H22 2.318 0.894 -2.492
H23 4.395 -0.443 -2.423
H24 4.917 -1.814 -0.432
H25 3.361 -1.834 1.492
H26 1.296 -0.480 1.427

Double bond: C4=S5
Aromatic bonds: C8:C9, C8:C13, C9:C10, C10:C11, C11:C12, C12:C13

## O=P(O)(O)[C@H]1CCC[C@@H]1CO

Positions:
O1 2.129 1.443 -0.554
P2 1.851 0.542 0.572
O3 2.729 -0.771 0.628
O4 2.123 1.168 2.003
C5 0.138 0.005 0.637
C6 -0.833 1.057 1.196
C7 -2.212 0.685 0.603
C8 -1.937 -0.388 -0.469
C9 -0.442 -0.269 -0.759
C10 0.130 -1.461 -1.497
O11 1.526 -1.329 -1.769
H12 2.595 -1.250 -0.209
H13 2.709 1.926 1.938
H14 0.083 -0.909 1.235
H15 -0.529 2.048 0.855
H16 -0.826 1.072 2.283
H17 -2.686 1.560 0.164
H18 -2.886 0.308 1.370
H19 -2.144 -1.384 -0.071
H20 -2.547 -0.261 -1.362
H21 -0.268 0.627 -1.364
H22 -0.415 -1.615 -2.432
H23 0.028 -2.366 -0.896
H24 1.686 -0.439 -2.103

Double bond: O1=P2

## N#Cc1ccc(/C=C/C=C/C=C/[C@H]2CO2)cc1

Positions:
N1 -5.727 -5.489 1.722
C2 -4.844 -4.813 1.395
C3 -3.751 -3.978 0.993
C4 -2.591 -4.550 0.471
C5 -1.539 -3.733 0.087
C6 -1.612 -2.341 0.215
C7 -0.468 -1.534 -0.199
C8 -0.331 -0.203 -0.043
C9 0.833 0.526 -0.479
C10 0.980 1.859 -0.318
C11 2.149 2.587 -0.750
C12 2.295 3.912 -0.596
C13 3.503 4.648 -1.022
C14 4.795 4.454 -0.347
O15 4.540 3.881 -1.629
C16 -2.789 -1.785 0.737
C17 -3.846 -2.589 1.122
H18 -2.520 -5.622 0.368
H19 -0.641 -4.178 -0.318
H20 0.343 -2.080 -0.668
H21 -1.113 0.376 0.436
H22 1.626 -0.037 -0.959
H23 0.187 2.423 0.162
H24 2.947 2.030 -1.229
H25 1.507 4.499 -0.139
H26 3.335 5.610 -1.494
H27 4.844 3.742 0.466
H28 5.524 5.254 -0.341
H29 -2.886 -0.714 0.836
H30 -4.750 -2.153 1.521

Double bonds: C7=C8, C9=C10, C11=C12
Triple bond: N1#C2
Aromatic bonds: C3:C4, C3:C17, C4:C5, C5:C6, C6:C16, C16:C17

## O=[N+]([O-])c1ccc(/C=C/OCOC(F)(F)F)cc1

Positions:
O1 2.857 -4.000 2.937
N2 2.682 -2.835 3.266
O3 3.163 -2.312 4.261
C4 1.836 -2.005 2.403
C5 1.608 -0.683 2.756
C6 0.806 0.096 1.939
C7 0.247 -0.428 0.766
C8 -0.574 0.367 -0.150
C9 -0.526 1.704 -0.198
O10 -1.258 2.524 -1.001
C11 -2.294 1.947 -1.727
O12 -1.827 1.121 -2.788
C13 -1.537 1.755 -3.942
F14 -1.083 0.858 -4.795
F15 -2.616 2.338 -4.475
F16 -0.620 2.706 -3.790
C17 0.489 -1.772 0.454
C18 1.283 -2.568 1.264
H19 2.045 -0.291 3.661
H20 0.598 1.115 2.230
H21 -1.185 -0.184 -0.850
H22 0.144 2.290 0.414
H23 -2.887 1.286 -1.099
H24 -2.887 2.766 -2.121
H25 0.056 -2.191 -0.444
H26 1.479 -3.601 1.028

Double bonds: O1=N2, C8=C9
Aromatic bonds: C4:C5, C4:C18, C5:C6, C6:C7, C7:C17, C17:C18

## C=CC/C=C\C(=O)OCNC(C)=O

Positions:
C1 -0.458 -4.675 0.183
C2 -1.450 -3.878 0.577
C3 -1.693 -2.475 0.091
C4 -0.891 -2.129 -1.119
C5 0.026 -1.163 -1.262
C6 0.445 -0.216 -0.212
O7 -0.005 -0.111 0.908
O8 1.440 0.567 -0.670
C9 1.942 1.509 0.297
N10 1.004 2.527 0.614
C11 0.986 3.719 -0.061
C12 -0.145 4.646 0.304
O13 1.827 4.014 -0.886
H14 0.270 -4.359 -0.550
H15 -0.348 -5.668 0.594
H16 -2.150 -4.238 1.323
H17 -1.504 -1.770 0.896
H18 -2.752 -2.384 -0.171
H19 -1.072 -2.753 -1.988
H20 0.529 -1.038 -2.210
H21 2.216 0.961 1.193
H22 2.801 1.964 -0.181
H23 0.237 2.277 1.211
H24 -0.786 4.763 -0.567
H25 -0.740 4.286 1.141
H26 0.272 5.620 0.546

Double bonds: C1=C2, C4=C5, C6=O7, C11=O13

## CS(=O)(=O)C/N=C\[N+](=O)[O-]

Positions:
C1 -1.958 -1.251 -0.013
S2 -0.365 -1.066 -0.746
O3 0.076 -2.338 -1.227
O4 -0.399 0.080 -1.607
C5 0.698 -0.651 0.643
N6 0.286 0.611 1.208
C7 0.627 1.722 0.741
N8 1.546 1.984 -0.409
O9 1.295 3.002 -1.028
O10 2.466 1.212 -0.624
H11 -1.942 -2.104 0.659
H12 -2.645 -1.425 -0.838
H13 -2.211 -0.332 0.509
H14 1.700 -0.666 0.220
H15 0.577 -1.437 1.384
H16 0.250 2.660 1.125

Double bonds: S2=O3, S2=O4, N6=C7, N8=O9